Conformers (calculated, gas phase, atoms numbered as in the SMILES, hydrogens last, machine-learned potential, ±0.004 eV)

CC(C)c1ccc(NC(=O)[C@@H]2[C@@H](CO)CC[C@H]2S)c2ccccc12:

conformer: shape | energy above the lowest (eV)
1: C1-C2-C4-C5 101°; C6-C7-N8-C9 -25°; C7-N8-C9-O10 0°; N8-C9-C11-C12 -62°; C11-C12-C13-O14 -59°; hydrogen bond N8-H···O14 1.96 Å | 0.000
2: C1-C2-C4-C5 101°; C6-C7-N8-C9 -27°; C7-N8-C9-O10 1°; N8-C9-C11-C12 155°; C11-C12-C13-O14 -51°; hydrogen bond O14-H···O10 1.97 Å | 0.031
3: C1-C2-C4-C5 101°; C6-C7-N8-C9 -9°; C7-N8-C9-O10 0°; N8-C9-C11-C12 157°; C11-C12-C13-O14 -52°; hydrogen bond O14-H···O10 1.98 Å | 0.032
4: C1-C2-C4-C5 -22°; C6-C7-N8-C9 10°; C7-N8-C9-O10 -3°; N8-C9-C11-C12 -85°; C11-C12-C13-O14 -57°; hydrogen bond N8-H···O14 2.25 Å | 0.084
5: C1-C2-C4-C5 -100°; C6-C7-N8-C9 -15°; C7-N8-C9-O10 0°; N8-C9-C11-C12 174°; C11-C12-C13-O14 -179° | 0.184

CC(C)c1ccc(NC(=O)[C@@H]2[C@H](CO)CC[C@@H]2S)c2ccccc12:

1: C1-C2-C4-C5 -23°; C6-C7-N8-C9 36°; C7-N8-C9-O10 -1°; N8-C9-C11-C12 -92°; C11-C12-C13-O14 57° | 0.000
2: C1-C2-C4-C5 -63°; C6-C7-N8-C9 -113°; C7-N8-C9-O10 -9°; N8-C9-C11-C12 -96°; C11-C12-C13-O14 55°; hydrogen bond N8-H···O14 2.27 Å | 0.077
3: C1-C2-C4-C5 -102°; C6-C7-N8-C9 -22°; C7-N8-C9-O10 -2°; N8-C9-C11-C12 136°; C11-C12-C13-O14 -55° | 0.123
4: C1-C2-C4-C5 22°; C6-C7-N8-C9 35°; C7-N8-C9-O10 5°; N8-C9-C11-C12 -140°; C11-C12-C13-O14 -47°; hydrogen bond O14-H···O10 1.86 Å | 0.160
5: C1-C2-C4-C5 -22°; C6-C7-N8-C9 16°; C7-N8-C9-O10 2°; N8-C9-C11-C12 51°; C11-C12-C13-O14 -71°; hydrogen bond N8-H···O14 1.92 Å | 0.194